**Conformers (calculated, isolated molecules, atoms numbered as in the SMILES, hydrogens last, ±0.4 kJ/mol)**

CN(C)[C@H]1CCC[C@H](C(=O)Nc2ccccc2)C[C@@](F)(/C=N\O)C1

| conformer | shape | ΔE (kJ/mol) |
| --- | --- | --- |
| 1 | C1-N2-C4-C5 73°; C7-C8-C9-O10 -85°; C8-C9-N11-C12 -174°; C9-N11-C12-C13 -3°; C18-C19-C21-N22 83° | 0.00 |
| 2 | C1-N2-C4-C5 161°; C7-C8-C9-O10 -91°; C8-C9-N11-C12 -176°; C9-N11-C12-C13 178°; C18-C19-C21-N22 57° | 1.34 |
| 3 | C1-N2-C4-C5 163°; C7-C8-C9-O10 -82°; C8-C9-N11-C12 -176°; C9-N11-C12-C13 -179°; C18-C19-C21-N22 84° | 3.58 |
| 4 | C1-N2-C4-C5 162°; C7-C8-C9-O10 -24°; C8-C9-N11-C12 169°; C9-N11-C12-C13 8°; C18-C19-C21-N22 -61° | 6.06 |
| 5 | C1-N2-C4-C5 -69°; C7-C8-C9-O10 -80°; C8-C9-N11-C12 -176°; C9-N11-C12-C13 4°; C18-C19-C21-N22 -61° | 7.53 |

CN(C)[C@H]1CCC[C@@H](C(=O)Nc2ccccc2)C[C@](F)(/C=N/O)C1

| conformer | shape | ΔE (kJ/mol) |
| --- | --- | --- |
| 1 | C1-N2-C4-C5 -51°; C7-C8-C9-O10 -38°; C8-C9-N11-C12 178°; C9-N11-C12-C13 -5°; C18-C19-C21-N22 -20° | 0.00 |
| 2 | C1-N2-C4-C5 163°; C7-C8-C9-O10 -98°; C8-C9-N11-C12 -178°; C9-N11-C12-C13 -2°; C18-C19-C21-N22 -118° | 8.51 |
| 3 | C1-N2-C4-C5 -51°; C7-C8-C9-O10 -141°; C8-C9-N11-C12 176°; C9-N11-C12-C13 178°; C18-C19-C21-N22 -25° | 12.05 |
| 4 | C1-N2-C4-C5 -52°; C7-C8-C9-O10 153°; C8-C9-N11-C12 -179°; C9-N11-C12-C13 178°; C18-C19-C21-N22 -111° | 12.80 |
| 5 | C1-N2-C4-C5 168°; C7-C8-C9-O10 32°; C8-C9-N11-C12 -173°; C9-N11-C12-C13 171°; C18-C19-C21-N22 -33° | 12.95 |

C[Si](C)(C)C[C@H](N)S(C)(=O)=O

| conformer | shape | ΔE (kJ/mol) |
| --- | --- | --- |
| 1 | C1-Si2-C5-C6 -42°; Si2-C5-C6-N7 -55°; C5-C6-N7-H24 -177°; C5-C6-S8-C9 -62° | 0.00 |
| 2 | C1-Si2-C5-C6 -39°; Si2-C5-C6-N7 -59°; C5-C6-N7-H24 176°; C5-C6-S8-C9 -175° | 4.00 |
| 3 | C1-Si2-C5-C6 89°; Si2-C5-C6-N7 64°; C5-C6-N7-H24 -63°; C5-C6-S8-C9 -55° | 6.84 |
| 4 | C1-Si2-C5-C6 177°; Si2-C5-C6-N7 -82°; C5-C6-N7-H24 53°; C5-C6-S8-C9 60° | 6.97 |
| 5 | C1-Si2-C5-C6 144°; Si2-C5-C6-N7 -163°; C5-C6-N7-H24 176°; C5-C6-S8-C9 -179° | 9.91 |

O=C(CCc1ccccc1)c1cccc(O)c1

| conformer | shape | ΔE (kJ/mol) |
| --- | --- | --- |
| 1 | O1-C2-C3-C4 0°; C2-C3-C4-C5 -180°; C3-C4-C5-C6 -89°; O1-C2-C11-C12 -180°; C14-C15-O16-H30 -180° | 0.00 |
| 2 | O1-C2-C3-C4 72°; C2-C3-C4-C5 67°; C3-C4-C5-C6 86°; O1-C2-C11-C12 -166°; C14-C15-O16-H30 179° | 0.54 |
| 3 | O1-C2-C3-C4 74°; C2-C3-C4-C5 67°; C3-C4-C5-C6 85°; O1-C2-C11-C12 -169°; C14-C15-O16-H30 -180° | 0.55 |
| 4 | O1-C2-C3-C4 15°; C2-C3-C4-C5 74°; C3-C4-C5-C6 -100°; O1-C2-C11-C12 175°; C14-C15-O16-H30 -180° | 0.76 |
| 5 | O1-C2-C3-C4 0°; C2-C3-C4-C5 -180°; C3-C4-C5-C6 -89°; O1-C2-C11-C12 0°; C14-C15-O16-H30 -1° | 3.31 |

NCCOCOCOC(F)(F)F

| conformer | shape | ΔE (kJ/mol) |
| --- | --- | --- |
| 1 | H13-N1-C2-C3 62°; N1-C2-C3-O4 61°; C2-C3-O4-C5 -174°; C3-O4-C5-O6 -70°; O4-C5-O6-C7 -67° | 0.00 |
| 2 | H13-N1-C2-C3 74°; N1-C2-C3-O4 -179°; C2-C3-O4-C5 168°; C3-O4-C5-O6 -68°; O4-C5-O6-C7 -59° | 2.95 |
| 3 | H13-N1-C2-C3 58°; N1-C2-C3-O4 -63°; C2-C3-O4-C5 -89°; C3-O4-C5-O6 -73°; O4-C5-O6-C7 -65° | 3.59 |
| 4 | H13-N1-C2-C3 -72°; N1-C2-C3-O4 177°; C2-C3-O4-C5 89°; C3-O4-C5-O6 74°; O4-C5-O6-C7 66° | 5.72 |
| 5 | H13-N1-C2-C3 56°; N1-C2-C3-O4 -61°; C2-C3-O4-C5 179°; C3-O4-C5-O6 -171°; O4-C5-O6-C7 65° | 7.92 |

C=CCC[C@H](CN)C(F)(F)F

| conformer | shape | ΔE (kJ/mol) |
| --- | --- | --- |
| 1 | C1-C2-C3-C4 121°; C2-C3-C4-C5 -60°; C3-C4-C5-C6 -73°; C4-C5-C6-N7 158°; C5-C6-N7-H22 59° | 0.00 |
| 2 | C1-C2-C3-C4 -118°; C2-C3-C4-C5 60°; C3-C4-C5-C6 -162°; C4-C5-C6-N7 -55°; C5-C6-N7-H22 172° | 2.08 |
| 3 | C1-C2-C3-C4 -133°; C2-C3-C4-C5 72°; C3-C4-C5-C6 -73°; C4-C5-C6-N7 -49°; C5-C6-N7-H22 170° | 3.02 |
| 4 | C1-C2-C3-C4 -110°; C2-C3-C4-C5 -54°; C3-C4-C5-C6 -65°; C4-C5-C6-N7 158°; C5-C6-N7-H22 71° | 3.42 |
| 5 | C1-C2-C3-C4 117°; C2-C3-C4-C5 169°; C3-C4-C5-C6 -177°; C4-C5-C6-N7 61°; C5-C6-N7-H22 -82° | 3.72 |